## Calculated bond dissociation enthalpy by substituent (isolated molecules, 298.15 K, ±2 kJ/mol)

| substituent | molecule | product | bond dissociation enthalpy (kJ/mol) |
| --- | --- | --- | --- |
| silyl | O=C(O)CN[SiH3] | O=[C]CN[SiH3] + [OH] | 457.0 |
| acetamido | CC(=O)NNCC(=O)O | CC(=O)NNC[C]=O + [OH] | 458.8 |
| methoxymethyl | COCNCC(=O)O | COCNC[C]=O + [OH] | 454.4 |
| 2-oxopropyl | CC(=O)CNCC(=O)O | CC(=O)CNC[C]=O + [OH] | 454.3 |
| 4-methylphenyl | Cc1ccc(NCC(=O)O)cc1 | Cc1ccc(NC[C]=O)cc1 + [OH] | 458.9 |
| ethyl | CCNCC(=O)O | CCNC[C]=O + [OH] | 453.9 |
| carboxy | O=C(O)CNC(=O)O | O=[C]CNC(=O)O + [OH] | 461.5 |
| phenyl | O=C(O)CNc1ccccc1 | O=[C]CNc1ccccc1 + [OH] | 463.2 |
| nitro | O=C(O)CN[N+](=O)[O-] | O=[C]CN[N+](=O)[O-] + [OH] | 461.6 |
| 2-hydroxyethyl | O=C(O)CNCCO | O=[C]CNCCO + [OH] | 456.5 |
| difluoromethyl | O=C(O)CNC(F)F | O=[C]CNC(F)F + [OH] | 460.4 |
| isopropenyl | C=C(C)NCC(=O)O | C=C(C)NC[C]=O + [OH] | 459.9 |

| substituent | molecule | product | bond dissociation enthalpy (kJ/mol) |
| --- | --- | --- | --- |
| vinyl | C=Cc1ccc(C(C)(C)C)s1 | C=Cc1c[c]c(C(C)(C)C)s1 + [H] | 480.1 |
| acetamido | CC(=O)Nc1ccc(C(C)(C)C)s1 | CC(=O)Nc1c[c]c(C(C)(C)C)s1 + [H] | 479.6 |
| chloro | CC(C)(C)c1ccc(Cl)s1 | CC(C)(C)c1[c]cc(Cl)s1 + [H] | 479.6 |
| H | 2-tert-butylthiophene (CC(C)(C)c1cccs1) | CC(C)(C)c1[c]ccs1 + [H] | 479.9 |
| methoxycarbonyl | COC(=O)c1ccc(C(C)(C)C)s1 | COC(=O)c1c[c]c(C(C)(C)C)s1 + [H] | 481.5 |
| methylsulfonyl | CC(C)(C)c1ccc(S(C)(=O)=O)s1 | CC(C)(C)c1[c]cc(S(C)(=O)=O)s1 + [H] | 481.7 |
| nitro | CC(C)(C)c1ccc([N+](=O)[O-])s1 | CC(C)(C)c1[c]cc([N+](=O)[O-])s1 + [H] | 482.2 |
| hydroxymethyl | CC(C)(C)c1ccc(CO)s1 | CC(C)(C)c1[c]cc(CO)s1 + [H] | 480.0 |
| isopropyl | CC(C)c1ccc(C(C)(C)C)s1 | CC(C)c1c[c]c(C(C)(C)C)s1 + [H] | 478.9 |
| 4-chlorophenyl | CC(C)(C)c1ccc(-c2ccc(Cl)cc2)s1 | CC(C)(C)c1[c]cc(-c2ccc(Cl)cc2)s1 + [H] | 480.1 |
| phenyl | CC(C)(C)c1ccc(-c2ccccc2)s1 | CC(C)(C)c1[c]cc(-c2ccccc2)s1 + [H] | 479.5 |
| dimethylamino | CN(C)c1ccc(C(C)(C)C)s1 | CN(C)c1c[c]c(C(C)(C)C)s1 + [H] | 477.3 |

| substituent | molecule | product | bond dissociation enthalpy (kJ/mol) |
| --- | --- | --- | --- |
| tert-butyl | CC(C)(C)COC(=N)CCC#N | CC(C)(C)C[O] + N#CCC[C]=N | 404.3 |
| methoxycarbonyl | COC(=O)COC(=N)CCC#N | COC(=O)C[O] + N#CCC[C]=N | 418.2 |
| acetamido | CC(=O)NCOC(=N)CCC#N | CC(=O)NC[O] + N#CCC[C]=N | 420.4 |
| dihydroxyboryl | N#CCCC(=N)OCB(O)O | N#CCC[C]=N + [O]CB(O)O | 400.8 |
| ethynyl | C#CCOC(=N)CCC#N | C#CC[O] + N#CCC[C]=N | 407.4 |
| H | COC(=N)CCC#N | C[O] + N#CCC[C]=N | 406.5 |
| 2-hydroxyethyl | N#CCCC(=N)OCCCO | N#CCC[C]=N + [O]CCCO | 414.7 |
| carboxy | N#CCCC(=N)OCC(=O)O | N#CCC[C]=N + [O]CC(=O)O | 414.9 |